Electron affinities of radicals (calculated, gas phase, 298.15 K, ±2 kJ/mol)

radical: anion | electron affinity (kJ/mol)
O=C1[N]C(=O)C(OC(F)(F)F)N1: O=C1[N-]C(=O)C(OC(F)(F)F)N1 | 436
O=C1N[C](OC(F)(F)F)C(=O)N1: O=c1[nH]c(=O)[c-](OC(F)(F)F)[nH]1 | 230
O=C1[N]C(OC(F)(F)F)C(=O)N1: O=C1[N-]C(OC(F)(F)F)C(=O)N1 | 383
O=C1[N]C(=O)C(c2ccc(C(F)(F)F)cc2)N1: O=C1[N-]C(=O)C(c2ccc(C(F)(F)F)cc2)N1 | 424
O=C1N[C](c2ccc(C(F)(F)F)cc2)C(=O)N1: O=c1[nH]c(=O)[c-](-c2ccc(C(F)(F)F)cc2)[nH]1 | 239
O=C1[N]C(c2ccc(C(F)(F)F)cc2)C(=O)N1: O=C1[N-]C(c2ccc(C(F)(F)F)cc2)C(=O)N1 | 356
O=C1[N]C(=O)C(c2ccc(Cl)cc2)N1: O=C1[N-]C(=O)C(c2ccc(Cl)cc2)N1 | 414
O=C1N[C](c2ccc(Cl)cc2)C(=O)N1: O=c1[nH]c(=O)[c-](-c2ccc(Cl)cc2)[nH]1 | 217
O=C1[N]C(c2ccc(Cl)cc2)C(=O)N1: O=C1[N-]C(c2ccc(Cl)cc2)C(=O)N1 | 347
O=C1[N]C(=O)C(c2ccc([N+](=O)[O-])cc2)N1: O=C1[N-]C(=O)C(c2ccc([N+](=O)[O-])cc2)N1 | 437
O=C1N[C](c2ccc([N+](=O)[O-])cc2)C(=O)N1: O=c1[nH]c(=O)[c-](-c2ccc([N+](=O)[O-])cc2)[nH]1 | 271
O=C1[N]C(c2ccc([N+](=O)[O-])cc2)C(=O)N1: O=C1[N-]C(c2ccc([N+](=O)[O-])cc2)C(=O)N1 | 369
O=C1[N]C(=O)C(c2ccco2)N1: O=C1[N-]C(=O)C(c2ccco2)N1 | 401
O=C1N[C](c2ccco2)C(=O)N1: O=c1[nH]c(=O)[c-](-c2ccco2)[nH]1 | 182
O=C1[N]C(c2ccco2)C(=O)N1: O=C1[N-]C(c2ccco2)C(=O)N1 | 326
O=C1[N]C(=O)C(c2cccs2)N1: O=C1[N-]C(=O)C(c2cccs2)N1 | 402
O=C1N[C](c2cccs2)C(=O)N1: O=c1[nH]c(=O)[c-](-c2cccs2)[nH]1 | 191
O=C1[N]C(c2cccs2)C(=O)N1: O=C1[N-]C(c2cccs2)C(=O)N1 | 342
O=C[C]1NC(=O)NC1=O: O=C[c-]1[nH]c(=O)[nH]c1=O | 271
O=CC1[N]C(=O)NC1=O: O=CC1[N-]C(=O)NC1=O | 361
O=CC1NC(=O)[N]C1=O: O=CC1NC(=O)[N-]C1=O | 426
[C]#CC1C(=O)NC1c1ccc(OC)cc1: [C-]#CC1C(=O)NC1c1ccc(OC)cc1 | 317
C#C[C]1C(=O)NC1c1ccc(OC)cc1: C#C[C-]1C(=O)NC1c1ccc(OC)cc1 | 208
C#CC1C(=O)[N]C1c1ccc(OC)cc1: C#CC1C(=O)[N-]C1c1ccc(OC)cc1 | 314